# Heats of reaction, computed (isolated molecules, 298.15 K, ±3 kJ/mol)

reaction: heat of reaction (kJ/mol); Gibbs energy of reaction (kJ/mol)
C=CCC(C)OC(=O)C[SiH3] + C (methane) ⇌ C=CCC (1-butene) + CCOC(=O)C[SiH3]: 30.2; 16.9
C=CCC(C)OC(=O)C[SiH3] + O (water) ⇌ CC(CCCO)OC(=O)C[SiH3]: -35.5; 10.2
NCOC(=O)C(N)S + ClCl (chlorine) ⇌ NCOC(=O)C(N)(S)Cl + Cl (hydrogen chloride): -118.0; -114.5
NCOC(=O)C(N)S + ClCl (chlorine) ⇌ NC(Cl)OC(=O)C(N)S + Cl (hydrogen chloride): -113.8; -112.2
N#Cc1ccc2ccc(C(F)(F)F)cc2n1 + O[N+](=O)[O-] (nitric acid) ⇌ N#Cc1ccc2c([N+](=O)[O-])cc(C(F)(F)F)cc2n1 + O (water): -99.1; -93.2
N#Cc1ccc2ccc(C(F)(F)F)cc2n1 + C (methane) ⇌ Cc1ccc2ccc(C#N)nc2c1 + FC(F)F (fluoroform): 13.6; 4.3
C#Cn1ncnc1C + ClCl (chlorine) ⇌ C#Cn1ncnc1CCl + Cl (hydrogen chloride): -98.0; -94.4
C#Cn1ncnc1C + O[N+](=O)[O-] (nitric acid) ⇌ C#Cn1nc([N+](=O)[O-])nc1C + O (water): -87.5; -82.5
[C-]#[N+]Cc1ccc(C(F)(F)F)cc1 + ClCl (chlorine) ⇌ [C-]#[N+]Cc1ccc(C(F)(F)F)cc1Cl + Cl (hydrogen chloride): -125.3; -121.6
[C-]#[N+]Cc1ccc(C(F)(F)F)cc1 + O[N+](=O)[O-] (nitric acid) ⇌ [C-]#[N+]Cc1ccc(C(F)(F)F)c([N+](=O)[O-])c1 + O (water): -87.2; -79.8
CS(=O)CS(N)(=O)=O + ClCl (chlorine) ⇌ NS(=O)(=O)CS(=O)CCl + Cl (hydrogen chloride): -99.1; -97.5
CS(=O)CS(N)(=O)=O + ClCl (chlorine) ⇌ CS(=O)C(Cl)S(N)(=O)=O + Cl (hydrogen chloride): -96.8; -94.7
CSCC(C)(C)Cc1ccccc1 + C (methane) ⇌ CSCC(C)(C)C + Cc1ccccc1 (toluene): 15.9; 1.9
CSCC(C)(C)Cc1ccccc1 + ClCl (chlorine) ⇌ CSCC(C)(C)C(Cl)c1ccccc1 + Cl (hydrogen chloride): -120.8; -117.2
Oc1ccc(C(F)F)c2c(F)cccc12 + ClCl (chlorine) ⇌ Oc1cc(Cl)c(C(F)F)c2c(F)cccc12 + Cl (hydrogen chloride): -99.9; -96.9
Oc1ccc(C(F)F)c2c(F)cccc12 + O[N+](=O)[O-] (nitric acid) ⇌ O=[N+]([O-])c1cc(F)c2c(C(F)F)ccc(O)c2c1 + O (water): -120.9; -114.5
C=CCNS(=O)(=O)c1cccc(SC)c1 + Cl (hydrogen chloride) ⇌ CSc1cccc(S(=O)(=O)NCC(C)Cl)c1: -79.0; -31.3
C=CCNS(=O)(=O)c1cccc(SC)c1 + BrBr (bromine) ⇌ CSc1cccc(S(=O)(=O)NCC(Br)CBr)c1: -127.7; -73.7
C=CC1CC(NC(C)=O)CO1 + Cl (hydrogen chloride) ⇌ CC(=O)NC1COC(CCCl)C1: -60.6; -15.8
C=CC1CC(NC(C)=O)CO1 + Br (hydrogen bromide) ⇌ CC(=O)NC1COC(CCBr)C1: -74.7; -29.0
COCC=COCC=O + O (water) ⇌ COCC(O)COCC=O: -33.2; 17.4
COCC=COCC=O + Br (hydrogen bromide) ⇌ COCC(Br)COCC=O: -59.5; -15.6